Proton affinities of N=C(N)CC1CC1, computed (isolated molecules, 298.15 K, machine-learned potential, ±1.8 kJ/mol)

| ion formed | atom | proton affinity (kJ/mol) |
| --- | --- | --- |
| NC(=[NH2+])CC1CC1 | N | 994.5 |